A relaxed molecule: computed positions (Å); atoms in no particular order

atom	x (Å)	y (Å)	z (Å)
C1	-1.710	0.515	-0.892
C2	-2.213	-0.241	-2.143
C3	0.105	0.051	0.816
H4	-2.874	-2.112	-1.374
O5	-1.825	1.697	-0.732
H6	-0.698	-0.390	2.756
H7	0.138	-1.614	-1.315
O8	4.400	1.963	2.243
O9	-0.159	0.223	-3.105
C10	1.240	0.503	2.904
O11	3.439	1.496	4.126
H12	3.137	1.499	0.272
H13	-0.793	-2.641	-0.226
H14	-3.233	0.019	-2.402
C15	-0.818	-1.724	-0.807
N16	3.468	1.534	2.904
C17	-1.965	-1.714	-1.827
C18	2.293	1.076	0.793
H19	-1.873	-0.732	0.783
N20	-1.370	0.189	-3.298
O21	-1.925	0.446	-4.348
C22	1.187	0.589	0.116
H23	1.160	0.634	-0.965
C24	-1.078	-0.492	0.068
C25	2.298	1.022	2.179
C26	0.140	0.017	2.208
H27	1.285	0.486	3.982
H28	-1.755	-2.298	-2.719

Bonds of each atom but hydrogen, with their lengths:
C1: C2 1.546, O5 1.198, C24 1.528
C2: C1 1.546, H14 1.084, C17 1.527, N20 1.493
C3: C22 1.396, C24 1.501, C26 1.393
O5: C1 1.198
O8: N16 1.220
O9: N20 1.227
C10: C25 1.384, C26 1.389, H27 1.079
O11: N16 1.223
C15: H7 1.088, H13 1.086, C17 1.535, C24 1.533
N16: O8 1.220, O11 1.223, C25 1.469
C17: C2 1.527, H4 1.091, C15 1.535, H28 1.087
C18: H12 1.078, C22 1.385, C25 1.387
N20: C2 1.493, O9 1.227, O21 1.215
O21: N20 1.215
C22: C3 1.396, C18 1.385, H23 1.082
C24: C1 1.528, C3 1.501, C15 1.533, H19 1.096
C25: C10 1.384, N16 1.469, C18 1.387
C26: C3 1.393, H6 1.081, C10 1.389

Double bonds: C1=O5, O8=N16, N20=O21
Aromatic bonds: C3:C22, C3:C26, C10:C25, C10:C26, C18:C22, C18:C25

SMILES: O=C1[C@@H]([N+](=O)[O-])CC[C@H]1c1ccc([N+](=O)[O-])cc1

Atoms in the order of the SMILES: O5, C1, C2, N20, O21, O9, C17, C15, C24, C3, C26, C10, C25, N16, O8, O11, C18, C22